Calculated bond lengths and angles (gas phase, atoms numbered as in the SMILES, hydrogens last)

**COc1cc(Cl)[nH]c1N(c1nnsn1)[P@@](C)[C@H](C)C=O**

bond: length (Å)
- C1-O2: 1.415
- O2-C3: 1.356
- C3:C4: 1.423
- C4:C5: 1.376
- C5-Cl6: 1.706
- C5:N7: 1.353
- N7:C8: 1.380
- C8-N9: 1.405
- N9-C10: 1.379
- C10:N11: 1.376
- N11:N12: 1.296
- N12:S13: 1.647
- S13:N14: 1.614
- N9-P15: 1.732
- P15-C16: 1.828
- P15-C17: 1.874
- C17-C18: 1.527
- C17-C19: 1.496
- C19=O20: 1.213
- C8:C3: 1.372
- N14:C10: 1.322

angle: value (degrees)
- C1-O2-C3: 114.4
- O2-C3-C4: 129.3
- O2-C3-C8: 122.6
- C4-C3-C8: 108.0
- C3-C4-C5: 105.7
- C4-C5-Cl6: 129.3
- C4-C5-N7: 109.9
- Cl6-C5-N7: 120.8
- C5-N7-C8: 108.6
- N7-C8-N9: 122.1
- N7-C8-C3: 107.8
- N9-C8-C3: 130.1
- C8-N9-C10: 116.5
- C8-N9-P15: 115.6

**COc1cc(Cl)c(CN[C@@H]2NCC[C@@H]3C[C@@H](O)[C@H]32)c(C=O)c1**

bond: length (Å)
- C1-O2: 1.417
- O2-C3: 1.354
- C3:C4: 1.393
- C4:C5: 1.385
- C5-Cl6: 1.730
- C5:C7: 1.399
- C7-C8: 1.502
- C8-N9: 1.461
- N9-C10: 1.455
- C10-N11: 1.469
- N11-C12: 1.471
- C12-C13: 1.537
- C13-C14: 1.510
- C14-C15: 1.546
- C15-C16: 1.553
- C16-O17: 1.414
- C16-C18: 1.544
- C7:C19: 1.404
- C19-C20: 1.480
- C20=O21: 1.213
- C19:C22: 1.401
- C22:C3: 1.387
- C18-C10: 1.512
- C18-C14: 1.525

angle: value (degrees)
- C1-O2-C3: 116.8
- O2-C3-C4: 115.9
- O2-C3-C22: 125.0
- C4-C3-C22: 119.1
- C3-C4-C5: 120.0
- C4-C5-Cl6: 116.9
- C4-C5-C7: 122.8
- Cl6-C5-C7: 120.3
- C5-C7-C8: 121.9
- C5-C7-C19: 115.9
- C8-C7-C19: 122.2
- C7-C8-N9: 109.6
- C8-N9-C10: 114.3
- N9-C10-N11: 109.0

**COc1cc(Cl)c(CN[C@@H]2NCC[C@@H]3C[C@H](O)[C@H]32)c(C=O)c1**

bond: length (Å)
- C1-O2: 1.417
- O2-C3: 1.355
- C3:C4: 1.394
- C4:C5: 1.385
- C5-Cl6: 1.736
- C5:C7: 1.396
- C7-C8: 1.509
- C8-N9: 1.459
- N9-C10: 1.453
- C10-N11: 1.480
- N11-C12: 1.468
- C12-C13: 1.557
- C13-C14: 1.516
- C14-C15: 1.546
- C15-C16: 1.546
- C16-O17: 1.397
- C16-C18: 1.542
- C7:C19: 1.397
- C19-C20: 1.494
- C20=O21: 1.216
- C19:C22: 1.395
- C22:C3: 1.391
- C18-C10: 1.507
- C18-C14: 1.524

angle: value (degrees)
- C1-O2-C3: 116.8
- O2-C3-C4: 115.7
- O2-C3-C22: 124.6
- C4-C3-C22: 119.6
- C3-C4-C5: 119.6
- C4-C5-Cl6: 117.3
- C4-C5-C7: 122.5
- Cl6-C5-C7: 120.1
- C5-C7-C8: 123.3
- C5-C7-C19: 116.5
- C8-C7-C19: 120.0
- C7-C8-N9: 108.8
- C8-N9-C10: 114.6
- N9-C10-N11: 113.6